**Acidities (computed, isolated molecules, 298.15 K, machine-learned potential, ±0.5 kcal/mol)**

c1cc2[nH]ccc2cn1

| ion formed | atom | deprotonation enthalpy (kcal/mol) |
| --- | --- | --- |
| c1cc2[n-]ccc2cn1 | N | 343.4 |

c1cc2[nH]cnc2nn1

| ion formed | atom | deprotonation enthalpy (kcal/mol) |
| --- | --- | --- |
| c1cc2[n-]cnc2nn1 | N | 327.6 |

c1cc2[nH]ncc2cn1

| ion formed | atom | deprotonation enthalpy (kcal/mol) |
| --- | --- | --- |
| c1cc2[n-]ncc2cn1 | N | 341.0 |

c1cc2[nH]nnc2nn1

| ion formed | atom | deprotonation enthalpy (kcal/mol) |
| --- | --- | --- |
| c1cc2[n-]nnc2nn1 | N | 322.7 |